# Computed weakest bonds of unstable molecules (gas phase, 298.15 K, from a machine-learned potential, ±2 kJ/mol)

molecule	weakest bond	bond dissociation enthalpy (kJ/mol)
CC(=O)NCC=CC(=O)OO	O-O	191
OOCC=Cc1ccccc1	O-O	188
CC(CC(=O)O)O[N+](=O)[O-]	N-O	176
CC(=O)OOC(=O)CB(O)O	O-O	160
COOC(=O)CS	O-O	154